## Enthalpies of homolysis, calculated (isolated molecules, 298.15 K, ±1.9 kJ/mol)

### CS(=O)CC(=O)C=[N+]=[N-]

bond	radicals formed	enthalpy of homolysis (kJ/mol)
C-S	methyl radical, [CH3] + [N-]=[N+]=CC(=O)C[S]=O	233
C-S	C[S]=O + [CH2]C(=O)C=[N+]=[N-]	207
C-C	[CH2]S(C)=O + [N-]=[N+]=C[C]=O	351
C-C	CS(=O)C[C]=O + [CH]=[N+]=[N-]	383
C-H	[CH2]S(=O)CC(=O)C=[N+]=[N-] + hydrogen atom, [H]	425
C-H	CS(=O)[CH]C(=O)C=[N+]=[N-] + hydrogen atom, [H]	401
C-H	CS(=O)CC(=O)[C]=[N+]=[N-] + hydrogen atom, [H]	445

### CC(F)C(F)(F)F

bond	radicals formed	enthalpy of homolysis (kJ/mol)
C-C	methyl radical, [CH3] + F[CH]C(F)(F)F	400
C-F	C[CH]C(F)(F)F + fluorine atom, [F]	467
C-C	C[CH]F + F[C](F)F	408
C-F	CC(F)[C](F)F + fluorine atom, [F]	531
C-H	[CH2]C(F)C(F)(F)F + hydrogen atom, [H]	436
C-H	C[C](F)C(F)(F)F + hydrogen atom, [H]	420